Enthalpies of homolysis (computed, isolated molecules, 298.15 K, ±0.5 kcal/mol)

**C#CCC=CC(=O)CCO**

bond: radicals formed; enthalpy of homolysis (kcal/mol)
C-H: C#C[CH]C=CC(=O)CCO + hydrogen atom ([H]); 77.0
C-C: C#CCC=CC([CH2])=O + [CH2]O; 83.0
C-C: C#CCC=C[C]=O + [CH2]CO; 86.3
C-C: C#C[CH2] + [CH]=CC(=O)CCO; 90.5
C-H: C#CCC=CC(=O)[CH]CO + hydrogen atom ([H]); 93.2
C-H: C#CCC=CC(=O)C[CH]O + hydrogen atom ([H]); 94.8
C-O: C#CCC=CC(=O)C[CH2] + hydroxyl radical ([OH]); 96.2
C-C: [CH]=CCC#C + O=[C]CCO; 98.8
C-C: [C]#C + [CH2]C=CC(=O)CCO; 107.3
O-H: C#CCC=CC(=O)CC[O] + hydrogen atom ([H]); 108.1
C-H: C#CC[C]=CC(=O)CCO + hydrogen atom ([H]); 109.4
C-H: C#CCC=[C]C(=O)CCO + hydrogen atom ([H]); 110.9
C-H: [C]#CCC=CC(=O)CCO + hydrogen atom ([H]); 133.6

**COC(=O)c1nc(C2CC2)co1**

C-O: methyl radical ([CH3]) + [O]C(=O)c1nc(C2CC2)co1; 88.5
C-H: [CH2]OC(=O)c1nc(C2CC2)co1 + hydrogen atom ([H]); 99.4
C-O: methoxy radical (C[O]) + O=[C]c1nc(C2CC2)co1; 99.8
C-H: COC(=O)c1nc([C]2CC2)co1 + hydrogen atom ([H]); 101.3
C-C: CO[C]=O + [c]1nc(C2CC2)co1; 108.3
C-H: COC(=O)c1nc(C2[CH]C2)co1 + hydrogen atom ([H]); 108.6
C-H: COC(=O)c1nc(C2CC2)[c]o1 + hydrogen atom ([H]); 121.1
C-C: COC(=O)c1n[c]co1 + [CH]1CC1; 121.2